Conformers (computed, gas phase, atoms numbered as in the SMILES, hydrogens last, ±0.4 kJ/mol):

CC[C@H]1NC[C@@H]1OC[C@H]1CCNC1

{"conformer": "1", "shape": "C1-C2-C3-N4 -171°; C5-C6-O7-C8 75°; C6-O7-C8-C9 173°; O7-C8-C9-C10 176°", "relative_energy_kj_per_mol": 0.0}
{"conformer": "2", "shape": "C1-C2-C3-N4 68°; C5-C6-O7-C8 77°; C6-O7-C8-C9 179°; O7-C8-C9-C10 178°", "relative_energy_kj_per_mol": 1.5}
{"conformer": "3", "shape": "C1-C2-C3-N4 -173°; C5-C6-O7-C8 75°; C6-O7-C8-C9 177°; O7-C8-C9-C10 60°", "relative_energy_kj_per_mol": 4.1}
{"conformer": "4", "shape": "C1-C2-C3-N4 -55°; C5-C6-O7-C8 76°; C6-O7-C8-C9 -180°; O7-C8-C9-C10 60°", "relative_energy_kj_per_mol": 7.0}
{"conformer": "5", "shape": "C1-C2-C3-N4 -177°; C5-C6-O7-C8 81°; C6-O7-C8-C9 -176°; O7-C8-C9-C10 -59°", "relative_energy_kj_per_mol": 8.9}

CC[C@H]1NC[C@@H]1OC[C@@H]1CCNC1

{"conformer": "1", "shape": "C1-C2-C3-N4 -172°; C5-C6-O7-C8 77°; C6-O7-C8-C9 -180°; O7-C8-C9-C10 -61°", "relative_energy_kj_per_mol": 0.0}
{"conformer": "2", "shape": "C1-C2-C3-N4 -171°; C5-C6-O7-C8 77°; C6-O7-C8-C9 175°; O7-C8-C9-C10 -62°", "relative_energy_kj_per_mol": 0.0}
{"conformer": "3", "shape": "C1-C2-C3-N4 -171°; C5-C6-O7-C8 81°; C6-O7-C8-C9 81°; O7-C8-C9-C10 179°", "relative_energy_kj_per_mol": 2.2}
{"conformer": "4", "shape": "C1-C2-C3-N4 -60°; C5-C6-O7-C8 -179°; C6-O7-C8-C9 179°; O7-C8-C9-C10 53°", "relative_energy_kj_per_mol": 4.7}
{"conformer": "5", "shape": "C1-C2-C3-N4 66°; C5-C6-O7-C8 76°; C6-O7-C8-C9 -176°; O7-C8-C9-C10 -176°", "relative_energy_kj_per_mol": 5.8}

CC#C[C@H](CBr)C(=O)O

{"conformer": "1", "shape": "C3-C4-C5-Br6 173°; C3-C4-C7-O8 88°; C4-C7-O9-H16 178°", "relative_energy_kj_per_mol": 0.0}
{"conformer": "2", "shape": "C3-C4-C5-Br6 178°; C3-C4-C7-O8 -104°; C4-C7-O9-H16 -179°", "relative_energy_kj_per_mol": 2.1}
{"conformer": "3", "shape": "C3-C4-C5-Br6 66°; C3-C4-C7-O8 109°; C4-C7-O9-H16 178°", "relative_energy_kj_per_mol": 3.6}
{"conformer": "4", "shape": "C3-C4-C5-Br6 -67°; C3-C4-C7-O8 -1°; C4-C7-O9-H16 -179°", "relative_energy_kj_per_mol": 6.4}
{"conformer": "5", "shape": "C3-C4-C5-Br6 66°; C3-C4-C7-O8 -108°; C4-C7-O9-H16 -179°", "relative_energy_kj_per_mol": 7.1}

N[C@H]1CC[C@H]1C1CC1

{"conformer": "1", "shape": "H9-N1-C2-C3 -65°; C4-C5-C6-C7 -98°", "relative_energy_kj_per_mol": 0.0}
{"conformer": "2", "shape": "H9-N1-C2-C3 178°; C4-C5-C6-C7 22°", "relative_energy_kj_per_mol": 0.7}
{"conformer": "3", "shape": "H9-N1-C2-C3 -169°; C4-C5-C6-C7 -97°", "relative_energy_kj_per_mol": 1.2}
{"conformer": "4", "shape": "H9-N1-C2-C3 74°; C4-C5-C6-C7 -50°", "relative_energy_kj_per_mol": 1.3}
{"conformer": "5", "shape": "H9-N1-C2-C3 -166°; C4-C5-C6-C7 -162°", "relative_energy_kj_per_mol": 5.6}

CN(CCCl)C(=O)C[Si](C)(C)C

{"conformer": "1", "shape": "C1-N2-C3-C4 -108°; N2-C3-C4-Cl5 62°; C1-N2-C6-O7 -177°; N2-C6-C8-Si9 94°; C6-C8-Si9-C10 177°", "relative_energy_kj_per_mol": 0.0}
{"conformer": "2", "shape": "C1-N2-C3-C4 -102°; N2-C3-C4-Cl5 63°; C1-N2-C6-O7 179°; N2-C6-C8-Si9 101°; C6-C8-Si9-C10 61°", "relative_energy_kj_per_mol": 0.2}
{"conformer": "3", "shape": "C1-N2-C3-C4 -96°; N2-C3-C4-Cl5 64°; C1-N2-C6-O7 174°; N2-C6-C8-Si9 -97°; C6-C8-Si9-C10 64°", "relative_energy_kj_per_mol": 2.2}
{"conformer": "4", "shape": "C1-N2-C3-C4 -105°; N2-C3-C4-Cl5 64°; C1-N2-C6-O7 180°; N2-C6-C8-Si9 -179°; C6-C8-Si9-C10 62°", "relative_energy_kj_per_mol": 6.7}
{"conformer": "5", "shape": "C1-N2-C3-C4 -87°; N2-C3-C4-Cl5 177°; C1-N2-C6-O7 171°; N2-C6-C8-Si9 -95°; C6-C8-Si9-C10 -180°", "relative_energy_kj_per_mol": 6.8}

C#C[C@H](C=C)OC(=O)CN

{"conformer": "1", "shape": "C2-C3-C4-C5 4°; C2-C3-O6-C7 -84°; C3-O6-C7-O8 -3°; O6-C7-C9-N10 178°; C7-C9-N10-H18 58°", "relative_energy_kj_per_mol": 0.0}
{"conformer": "2", "shape": "C2-C3-C4-C5 130°; C2-C3-O6-C7 -151°; C3-O6-C7-O8 3°; O6-C7-C9-N10 -176°; C7-C9-N10-H18 -56°", "relative_energy_kj_per_mol": 0.0}
{"conformer": "3", "shape": "C2-C3-C4-C5 119°; C2-C3-O6-C7 -83°; C3-O6-C7-O8 -2°; O6-C7-C9-N10 177°; C7-C9-N10-H18 -59°", "relative_energy_kj_per_mol": 1.2}
{"conformer": "4", "shape": "C2-C3-C4-C5 -125°; C2-C3-O6-C7 -83°; C3-O6-C7-O8 -2°; O6-C7-C9-N10 178°; C7-C9-N10-H18 57°", "relative_energy_kj_per_mol": 2.4}
{"conformer": "5", "shape": "C2-C3-C4-C5 5°; C2-C3-O6-C7 -82°; C3-O6-C7-O8 -4°; O6-C7-C9-N10 160°; C7-C9-N10-H18 36°", "relative_energy_kj_per_mol": 4.8}